**Enthalpies of homolysis, computed (isolated molecules, 298.15 K, ±2 kJ/mol)**

C1CCC2SCCC2C1:

bond  radicals formed         enthalpy of homolysis (kJ/mol)
C-H   C1CCC2CCS[C]2C1 + [H]   375.6
C-H   [CH]1CC2CCCCC2S1 + [H]  380.8
C-H   C1CCC2SCC[C]2C1 + [H]   404.2
C-H   [CH]1CCCC2CCSC12 + [H]  407.3
C-H   [CH]1CCCC2SCCC12 + [H]  413.5
C-H   [CH]1CCC2CCSC2C1 + [H]  414.0
C-H   [CH]1CCC2SCCC2C1 + [H]  414.0
C-H   [CH]1CSC2CCCCC12 + [H]  414.2

C1CCC2SCNC2C1:

bond  radicals formed         enthalpy of homolysis (kJ/mol)
C-H   C1CCC2NCS[C]2C1 + [H]   375.0
C-H   [CH]1NC2CCCCC2S1 + [H]  377.5
N-H   C1CCC2SC[N]C2C1 + [H]   389.2
C-H   C1CCC2SCN[C]2C1 + [H]   391.4
C-H   [CH]1CCCC2NCSC12 + [H]  407.2
C-H   [CH]1CCC2SCNC2C1 + [H]  412.4
C-H   [CH]1CCCC2SCNC12 + [H]  412.9
C-H   [CH]1CCC2NCSC2C1 + [H]  414.1